Electron affinities of radicals (calculated, isolated molecules, 298.15 K, ±1.9 kJ/mol)

| radical | anion | electron affinity (kJ/mol) |
| --- | --- | --- |
| [NH]C=CC=CC(=O)O | [NH-]C=CC=CC(=O)O | 229.8 |
| NC=CC=CC([O])=O | NC=CC=CC(=O)[O-] | 312.2 |